## Bond dissociation enthalpies (calculated, gas phase, 298.15 K, ±2 kJ/mol)

### CN(C)C1CCCC(OP(=O)(O)O)C1

bond  radicals formed                      bond dissociation enthalpy (kJ/mol)
O-P   CN(C)C1CCCC(O[P](=O)O)C1 + [OH]      519
O-P   CN(C)C1CCCC([O])C1 + O=[P](O)O       494
O-H   CN(C)C1CCCC(OP([O])(=O)O)C1 + [H]    479
C-H   CN(C)C1[CH]C(OP(=O)(O)O)CCC1 + [H]   419
C-O   CN(C)C1C[CH]CCC1 + [O]P(=O)(O)O      418
C-H   CN(C)C1[CH]CCC(OP(=O)(O)O)C1 + [H]   412
C-H   CN(C)C1C[CH]CC(OP(=O)(O)O)C1 + [H]   411
C-H   CN(C)C1CC[CH]C(OP(=O)(O)O)C1 + [H]   409
C-H   [CH2]N(C)C1CCCC(OP(=O)(O)O)C1 + [H]  399
C-H   CN(C)C1CCC[C](OP(=O)(O)O)C1 + [H]    397
C-H   CN(C)[C]1CCCC(OP(=O)(O)O)C1 + [H]    394
C-N   C[N]C + O=P(O)(O)OC1C[CH]CCC1        341
C-N   [CH3] + C[N]C1CCCC(OP(=O)(O)O)C1     328

### CN(C)C1CCCC(S)C1

bond  radicals formed             bond dissociation enthalpy (kJ/mol)
C-H   CN(C)C1[CH]CCC(S)C1 + [H]   414
C-H   CN(C)C1[CH]C(S)CCC1 + [H]   414
C-H   CN(C)C1C[CH]CC(S)C1 + [H]   413
C-H   CN(C)C1CC[CH]C(S)C1 + [H]   413
C-H   CN(C)C1CCC[C](S)C1 + [H]    389
C-H   CN(C)[C]1CCCC(S)C1 + [H]    384
C-H   [CH2]N(C)C1CCCC(S)C1 + [H]  382
S-H   CN(C)C1CCCC([S])C1 + [H]    353
C-N   C[N]C + SC1C[CH]CCC1        323
C-N   [CH3] + C[N]C1CCCC(S)C1     320
C-S   CN(C)C1C[CH]CCC1 + [SH]     313

### CN(C)C1CCCC([N+](=O)[O-])C1

bond  radicals formed                        bond dissociation enthalpy (kJ/mol)
C-H   CN(C)C1[CH]C([N+](=O)[O-])CCC1 + [H]   419
C-H   CN(C)C1CC[CH]C([N+](=O)[O-])C1 + [H]   419
C-H   CN(C)C1C[CH]CC([N+](=O)[O-])C1 + [H]   417
C-H   CN(C)C1[CH]CCC([N+](=O)[O-])C1 + [H]   416
C-H   CN(C)C1CCC[C]([N+](=O)[O-])C1 + [H]    391
C-H   CN(C)[C]1CCCC([N+](=O)[O-])C1 + [H]    386
C-H   [CH2]N(C)C1CCCC([N+](=O)[O-])C1 + [H]  385
C-N   C[N]C + O=[N+]([O-])C1C[CH]CCC1        326
C-N   [CH3] + C[N]C1CCCC([N+](=O)[O-])C1     325
C-N   CN(C)C1C[CH]CCC1 + O=[N+][O-]          266